Computed reaction enthalpies from bond strengths (gas phase, 298.15 K, bond dissociation enthalpies in kJ/mol, machine-learned potential, ±3 kJ/mol)

CC(=O)NC(N)C(=O)OCCc1ccccc1 + methane (C) → N-methylacetamide (CNC(C)=O) + NCC(=O)OCCc1ccccc1: ΔH 34.8 kJ/mol
  broken: N-C in CC(=O)NC(N)C(=O)OCCc1ccccc1 329.0, C-H in methane (C) 438.0
  formed: N-C in N-methylacetamide (CNC(C)=O) 394.4, C-H in NCC(=O)OCCc1ccccc1 337.8

CC(=O)NC(N)C(=O)OCOC(C)=O + hydrogen chloride (Cl) → CC(=O)OCl + COC(=O)C(N)NC(C)=O: ΔH 207.2 kJ/mol
  broken: O-C in CC(=O)NC(N)C(=O)OCOC(C)=O 382.6, Cl-H in hydrogen chloride (Cl) 431.1
  formed: O-Cl in CC(=O)OCl 196.7, C-H in COC(=O)C(N)NC(C)=O 409.8